# Isomers (calculated, gas phase, 298.15 K)

## C13H16N4OS2 (±4 kJ/mol)

| isomer | ΔH relative to the lowest isomer listed (kJ/mol) |
| --- | --- |
| c1cc(S[C@@H]2OCS[C@H]3NCCC[C@H]32)c2n[nH]nc2c1 | 0.0 |
| C#CC[C@@H](c1nnns1)[C@@H]1CC[C@@H]2NCS[C@@]21C(C)=O | 167.6 |

## C8H17N3O (±0.9 kJ/mol)

| isomer | ΔH relative to the lowest isomer listed (kJ/mol) |
| --- | --- |
| C[C@@]1(O[C@H]2CCNC2)CNCN1 | 0.0 |
| C[C@@]1(O[C@@H]2CCNC2)CNCN1 | 1.6 |

## C7H12OS (±0.8 kJ/mol)

| isomer | ΔH relative to the lowest isomer listed (kJ/mol) |
| --- | --- |
| C1C[C@@H]2CSCO[C@@H]2C1 | 0.0 |
| C1C[C@@H]2CSCO[C@H]2C1 | 4.0 |

## C11H24Si (±2 kJ/mol)

| isomer | ΔH relative to the lowest isomer listed (kJ/mol) |
| --- | --- |
| CC[C@@H]1CCC[C@H]([Si](C)(C)C)C1 | 0.0 |
| C[Si](C)(C)CC1CCCCCC1 | 28.6 |
| CC(C)C1([Si](C)(C)C)CCCC1 | 35.4 |
| C[Si](C)(C)C1CCCCCCC1 | 57.2 |

## C14H19N5O2S (±4 kJ/mol)

| isomer | ΔH relative to the lowest isomer listed (kJ/mol) |
| --- | --- |
| N#Cc1nccc(S(=O)(=O)N[C@@H]2CN[C@@H]3CCCCC[C@@H]32)n1 | 0.0 |
| C=C[C@@]1(C#N)CCO[C@H](N[C@](C)(C=O)Nc2ccsn2)NC1 | 56.0 |

## C5H8FNO3 (±1.9 kJ/mol)

| isomer | ΔH relative to the lowest isomer listed (kJ/mol) |
| --- | --- |
| NC(=O)C[C@@H](CF)C(=O)O | 0.0 |
| O=C(O)CCC(=O)NCF | 7.2 |
| CC(=O)CNC(=O)OCF | 62.6 |
| CC(=O)COC(=O)NCF | 72.0 |
| COC(=O)CNC(=O)CF | 75.2 |
| CC(=O)[C@@H](N)C(=O)OCF | 112.3 |
| CC(=O)OCC(=N)OCF | 125.6 |
| COC(=O)/C(CCF)=N/O | 271.9 |
| O=N[C@@H](CCF)CC(=O)O | 285.6 |
| COC(=O)C[C@@H](CF)N=O | 326.6 |
| COC(=O)[C@@H](CCF)N=O | 339.4 |
| COCC(=O)O/N=C\CF | 351.1 |